## Calculated reaction enthalpies from bond strengths (gas phase, 298.15 K, bond dissociation enthalpies in kcal/mol, ±0.6 kcal/mol)

CC(=O)Oc1cc(C=O)no1 + hydrogen chloride (Cl) -> CC(=O)OCl + O=Cc1ccon1: ΔH 42.3 kcal/mol
  broken: O-C in CC(=O)Oc1cc(C=O)no1 105.9, Cl-H in hydrogen chloride (Cl) 103.0
  formed: O-Cl in CC(=O)OCl 47.0, C-H in O=Cc1ccon1 119.6

CC(=O)Oc1cc(P(C)C)no1 + water (O) -> CC(=O)Oc1cc(O)no1 + CPC: ΔH 11.8 kcal/mol
  broken: C-P in CC(=O)Oc1cc(P(C)C)no1 90.6, O-H in water (O) 118.6
  formed: C-O in CC(=O)Oc1cc(O)no1 117.3, P-H in CPC 80.1